# Bond strengths of CC(S)CO, calculated (gas phase, 298.15 K, from a machine-learned potential, ±0.4 kcal/mol)

{"bond": "C-S", "radicals_formed": "C[CH]CO + [SH] (sulfanyl radical)", "bond_dissociation_enthalpy_kcal_per_mol": 76.2}
{"bond": "C-C", "radicals_formed": "C[CH]S + [CH2]O", "bond_dissociation_enthalpy_kcal_per_mol": 82.5}
{"bond": "C-C", "radicals_formed": "[CH3] (methyl radical) + OC[CH]S", "bond_dissociation_enthalpy_kcal_per_mol": 84.8}
{"bond": "S-H", "radicals_formed": "CC([S])CO + [H] (hydrogen atom)", "bond_dissociation_enthalpy_kcal_per_mol": 87.9}
{"bond": "C-H", "radicals_formed": "CC(S)[CH]O + [H] (hydrogen atom)", "bond_dissociation_enthalpy_kcal_per_mol": 94.3}
{"bond": "C-H", "radicals_formed": "C[C](S)CO + [H] (hydrogen atom)", "bond_dissociation_enthalpy_kcal_per_mol": 94.8}
{"bond": "C-O", "radicals_formed": "[CH2]C(C)S + [OH] (hydroxyl radical)", "bond_dissociation_enthalpy_kcal_per_mol": 95.2}
{"bond": "C-H", "radicals_formed": "[CH2]C(S)CO + [H] (hydrogen atom)", "bond_dissociation_enthalpy_kcal_per_mol": 100.8}
{"bond": "O-H", "radicals_formed": "CC(S)C[O] + [H] (hydrogen atom)", "bond_dissociation_enthalpy_kcal_per_mol": 106.6}